**Conformers of NCN[C@H](OC(F)(F)F)C(=O)O (computed, isolated molecules, atoms numbered as in the SMILES, hydrogens last, from a machine-learned potential, ±0.004 eV)**

| conformer | shape | ΔE (eV) |
| --- | --- | --- |
| 1 | H13-N1-C2-N3 -71°; N1-C2-N3-C4 -169°; C2-N3-C4-O5 -64°; N3-C4-O5-C6 155°; C4-O5-C6-F7 56° | 0.000 |
| 2 | H13-N1-C2-N3 157°; N1-C2-N3-C4 -53°; C2-N3-C4-O5 -98°; N3-C4-O5-C6 117°; C4-O5-C6-F7 -59°; hydrogen bond N3-H···O11 2.17 Å | 0.032 |
| 3 | H13-N1-C2-N3 -54°; N1-C2-N3-C4 177°; C2-N3-C4-O5 -90°; N3-C4-O5-C6 126°; C4-O5-C6-F7 180°; hydrogen bond N3-H···O11 2.18 Å | 0.113 |
| 4 | H13-N1-C2-N3 -51°; N1-C2-N3-C4 175°; C2-N3-C4-O5 56°; N3-C4-O5-C6 150°; C4-O5-C6-F7 -65° | 0.115 |
| 5 | H13-N1-C2-N3 167°; N1-C2-N3-C4 -51°; C2-N3-C4-O5 -159°; N3-C4-O5-C6 171°; C4-O5-C6-F7 -47° | 0.122 |